Bond strengths of CN(C)CCC(Br)CO, calculated (gas phase, 298.15 K, some bonds left out, ±2 kJ/mol)

| bond | radicals formed | bond dissociation enthalpy (kJ/mol) |
| --- | --- | --- |
| C-Br | CN(C)CC[CH]CO + bromine atom, [Br] | 297.9 |
| C-N | methyl radical, [CH3] + C[N]CCC(Br)CO | 335.7 |
| C-C | [CH2]N(C)C + [CH2]C(Br)CO | 341.0 |
| C-N | C[N]C + [CH2]CC(Br)CO | 343.8 |
| C-C | CN(C)CC[CH]Br + [CH2]O | 375.5 |
| C-C | [CH2]CN(C)C + OC[CH]Br | 390.1 |
| C-H | [CH2]N(C)CCC(Br)CO + hydrogen atom, [H] | 393.9 |
| C-H | CN(C)[CH]CC(Br)CO + hydrogen atom, [H] | 394.0 |
| C-O | [CH2]C(Br)CCN(C)C + hydroxyl radical, [OH] | 397.5 |
| C-H | CN(C)CC[C](Br)CO + hydrogen atom, [H] | 403.0 |
| C-H | CN(C)C[CH]C(Br)CO + hydrogen atom, [H] | 412.3 |
| O-H | CN(C)CCC(Br)C[O] + hydrogen atom, [H] | 448.9 |